# Bond dissociation enthalpy by substituent (computed, gas phase, 298.15 K, machine-learned potential, ±0.5 kcal/mol)

substituent: molecule | product | bond dissociation enthalpy (kcal/mol)
aminomethyl: NCc1ccc(CCl)cc1 | NCc1c[c]c(CCl)cc1 + [H] | 112.8
dihydroxyboryl: OB(O)c1ccc(CCl)cc1 | OB(O)c1c[c]c(CCl)cc1 + [H] | 112.9
amino: Nc1ccc(CCl)cc1 | Nc1c[c]c(CCl)cc1 + [H] | 112.9
methyl: Cc1ccc(CCl)cc1 | Cc1c[c]c(CCl)cc1 + [H] | 113.0
allyl: C=CCc1ccc(CCl)cc1 | C=CCc1c[c]c(CCl)cc1 + [H] | 113.0
H: chloromethylbenzene, ClCc1ccccc1 | ClCc1[c]cccc1 + [H] | 113.1
propynyl: CC#Cc1ccc(CCl)cc1 | CC#Cc1c[c]c(CCl)cc1 + [H] | 113.2
chloro: ClCc1ccc(Cl)cc1 | ClCc1[c]cc(Cl)cc1 + [H] | 113.3
trifluoromethyl: FC(F)(F)c1ccc(CCl)cc1 | FC(F)(F)c1c[c]c(CCl)cc1 + [H] | 113.8
cyano: N#Cc1ccc(CCl)cc1 | N#Cc1c[c]c(CCl)cc1 + [H] | 113.8